Bond lengths and angles (computed, gas phase, atoms numbered as in the SMILES, hydrogens last)

C[C@@](N)(O)C(=O)O

bond: length (Å)
- C1-C2: 1.523
- C2-N3: 1.445
- C2-O4: 1.408
- C2-C5: 1.538
- C5=O6: 1.202
- C5-O7: 1.331

angle: value (degrees)
- C1-C2-N3: 109.5
- C1-C2-O4: 110.8
- C1-C2-C5: 108.3
- N3-C2-O4: 111.4
- N3-C2-C5: 108.5
- O4-C2-C5: 108.1
- C2-C5-O6: 121.6
- C2-C5-O7: 114.8
- O6-C5-O7: 123.5

O=C(S)C(=O)CF

bond: length (Å)
- O1=C2: 1.207
- C2-S3: 1.753
- C2-C4: 1.542
- C4=O5: 1.201
- C4-C6: 1.510
- C6-F7: 1.365

angle: value (degrees)
- O1-C2-S3: 124.2
- O1-C2-C4: 119.4
- S3-C2-C4: 116.4
- C2-C4-O5: 122.6
- C2-C4-C6: 113.3
- O5-C4-C6: 124.1
- C4-C6-F7: 109.9

CC[C@@](O)(/C(=N\O)c1nc(Br)sc1C(F)F)N(C)c1ccccc1

bond: length (Å)
- C1-C2: 1.523
- C2-C3: 1.539
- C3-O4: 1.407
- C3-C5: 1.539
- C5=N6: 1.290
- N6-O7: 1.372
- C5-C8: 1.473
- C8:N9: 1.380
- N9:C10: 1.295
- C10-Br11: 1.863
- C10:S12: 1.709
- S12:C13: 1.718
- C13-C14: 1.499
- C14-F15: 1.364
- C14-F16: 1.354
- C3-N17: 1.474
- N17-C18: 1.470
- N17-C19: 1.451
- C19:C20: 1.391
- C20:C21: 1.391
- C21:C22: 1.388
- C22:C23: 1.392
- C23:C24: 1.389
- C13:C8: 1.373
- C24:C19: 1.396

angle: value (degrees)
- C1-C2-C3: 113.0
- C2-C3-O4: 109.1
- C2-C3-C5: 108.7
- C2-C3-N17: 110.4
- O4-C3-C5: 113.5
- O4-C3-N17: 108.7
- C5-C3-N17: 106.4
- C3-C5-N6: 124.3
- C3-C5-C8: 122.4
- N6-C5-C8: 113.2
- C5-N6-O7: 117.7
- C5-C8-N9: 119.5
- C5-C8-C13: 126.1
- N9-C8-C13: 114.4

CN(CCCO)C(=O)CCN

bond: length (Å)
- C1-N2: 1.452
- N2-C3: 1.458
- C3-C4: 1.525
- C4-C5: 1.522
- C5-O6: 1.411
- N2-C7: 1.353
- C7=O8: 1.233
- C7-C9: 1.516
- C9-C10: 1.517
- C10-N11: 1.461

angle: value (degrees)
- C1-N2-C3: 117.4
- C1-N2-C7: 122.4
- C3-N2-C7: 119.3
- N2-C3-C4: 113.2
- C3-C4-C5: 113.0
- C4-C5-O6: 112.4
- N2-C7-O8: 122.0
- N2-C7-C9: 117.3
- O8-C7-C9: 120.8
- C7-C9-C10: 111.5
- C9-C10-N11: 109.7

C[C@@H](O)[C@H](O)c1ccc([N+](=O)[O-])cc1

bond: length (Å)
- C1-C2: 1.510
- C2-O3: 1.414
- C2-C4: 1.528
- C4-O5: 1.425
- C4-C6: 1.506
- C6:C7: 1.396
- C7:C8: 1.387
- C8:C9: 1.387
- C9-N10: 1.469
- N10=O11: 1.222
- N10-O12: 1.222
- C9:C13: 1.385
- C13:C14: 1.388
- C14:C6: 1.394

angle: value (degrees)
- C1-C2-O3: 107.4
- C1-C2-C4: 113.0
- O3-C2-C4: 109.2
- C2-C4-O5: 104.7
- C2-C4-C6: 112.3
- O5-C4-C6: 111.9
- C4-C6-C7: 120.1
- C4-C6-C14: 120.4
- C7-C6-C14: 119.4
- C6-C7-C8: 120.6
- C7-C8-C9: 118.5
- C8-C9-N10: 118.9
- C8-C9-C13: 122.4
- N10-C9-C13: 118.8

COC[C@@H](C)OC(=O)CCc1ccccc1

bond: length (Å)
- C1-O2: 1.409
- O2-C3: 1.409
- C3-C4: 1.516
- C4-C5: 1.508
- C4-O6: 1.445
- O6-C7: 1.343
- C7=O8: 1.206
- C7-C9: 1.507
- C9-C10: 1.535
- C10-C11: 1.506
- C11:C12: 1.393
- C12:C13: 1.392
- C13:C14: 1.389
- C14:C15: 1.392
- C15:C16: 1.389
- C16:C11: 1.396

angle: value (degrees)
- C1-O2-C3: 111.0
- O2-C3-C4: 108.3
- C3-C4-C5: 113.0
- C3-C4-O6: 107.0
- C5-C4-O6: 106.8
- C4-O6-C7: 116.8
- O6-C7-O8: 124.4
- O6-C7-C9: 111.5
- O8-C7-C9: 124.1
- C7-C9-C10: 109.5
- C9-C10-C11: 111.9
- C10-C11-C12: 120.6
- C10-C11-C16: 120.7
- C12-C11-C16: 118.6